## Calculated enthalpies of isomers (isolated molecules, 298.15 K)

### C8H10O2S (±0.2 kcal/mol)

isomer	enthalpy above the lowest of these (kcal/mol)
OC/C=C\OCc1cccs1	0.5
OC/C=C/OCc1cccs1	0.0

### C13H18N2 (±0.2 kcal/mol)

isomer	enthalpy above the lowest of these (kcal/mol)
C=C[C@@H](CN)C[C@@H](C=C)c1ccncc1	0.2
C=C[C@@H](CN)C[C@H](C=C)c1ccncc1	0.0

### C15H21BO5S (±0.3 kcal/mol)

isomer	enthalpy above the lowest of these (kcal/mol)
Cc1sc(B(O)O)c(OC(=O)[C@@H]2CC[C@H]3CCO[C@@H]3C2)c1C	2.8
Cc1sc(B(O)O)c(OC(=O)[C@@H]2CC[C@@H]3CCO[C@@H]3C2)c1C	2.4
Cc1sc(B(O)O)c(OC(=O)[C@@H]2CC[C@@H]3CCO[C@H]3C2)c1C	1.4
Cc1sc(B(O)O)c(OC(=O)[C@@H]2CC[C@H]3CCO[C@H]3C2)c1C	0.0

### C8H14O2S (±0.2 kcal/mol)

isomer	enthalpy above the lowest of these (kcal/mol)
CC[C@@H]1CSC[C@H](C(=O)O)C1	0.0
CC[C@@H]1CSC[C@@H](C(=O)O)C1	0.0

### C11H19ClN4O4S2 (±0.3 kcal/mol)

isomer	enthalpy above the lowest of these (kcal/mol)
CC(=O)N[C@@]12CCN[C@@H](Cl)[C@@]1(/C=N\O)[C@@H](S(N)(=O)=O)CCS2	10.0
CC(=O)N[C@@]12CCN[C@@H](Cl)[C@]1(/C=N/O)[C@H](S(N)(=O)=O)CCS2	6.5
CC(=O)N[C@@]12CCN[C@@H](Cl)[C@@]1(/C=N\O)[C@H](S(N)(=O)=O)CCS2	5.1
CC(=O)N[C@@]12CCN[C@@H](Cl)[C@@]1(/C=N/O)[C@H](S(N)(=O)=O)CCS2	0.0

### C7H13ClN2 (±0.2 kcal/mol)

isomer	enthalpy above the lowest of these (kcal/mol)
C=C(CN)[C@@H]1C[C@@H](Cl)[C@@H]1N	2.0
C=C(CN)[C@@H]1C[C@H](Cl)[C@@H]1N	1.7
C=C(CN)[C@@H]1C[C@@H](Cl)[C@H]1N	0.6
C=C(CN)[C@@H]1C[C@H](Cl)[C@H]1N	0.0

### C13H17ClN2S (±0.7 kcal/mol)

isomer	enthalpy above the lowest of these (kcal/mol)
C#CN1CCC[C@@]1(Cl)CCCSc1cc[nH]c1	44.5
C[C@@H](/N=C/c1cccnc1)[C@@]1(Cl)CCCSC1	0.0

### C9H13NO2 (±0.5 kcal/mol)

isomer	enthalpy above the lowest of these (kcal/mol)
CC(C)(C)c1cc([C@@H]2CO2)no1	62.9
OCCc1cc(C2CCC2)on1	57.9
C=Cc1cc(CO)oc1N(C)C	48.6
CC(=O)c1cc(C(C)(C)C)on1	33.1
CN(C)c1cccc(CO)c1O	19.8
CC(=O)Nc1cocc1C(C)C	11.6
CC(=O)Nc1ccc(C(C)C)o1	7.5
CC(C)(C)c1ccc(C(N)=O)o1	0.0